## Calculated vibrations of FC[C@@H](c1ccccc1)C(F)F, C9H9F3 (gas phase, harmonic)

Vibrational wavenumbers, cm⁻¹: 36, 69, 97, 107, 155, 219, 247, 307, 327, 412, 452, 529, 566, 585, 628, 707, 718, 781, 791, 860, 931, 969, 989, 1009, 1013, 1021, 1053, 1058, 1096, 1123, 1144, 1175, 1175, 1206, 1224, 1269, 1293, 1335, 1362, 1379, 1415, 1422, 1427, 1490, 1519, 1536, 1633, 1655, 3066, 3078, 3120, 3138, 3177, 3186, 3196, 3205, 3212
Zero-point energy: 430.0 kJ/mol
Entropy at 298.15 K (vibrations below 60 cm^-1 counted as 60): 430.4 J/(mol K)
Rotational constants (GHz): 1.486, 0.608, 0.561